# Proton affinities, calculated (gas phase, 298.15 K, ±0.4 kcal/mol)

## O=CN1C=CNC=C1

{"ion_formed": "[OH+]=CN1C=CNC=C1", "atom": "O", "proton_affinity_kcal_per_mol": 220.7}
{"ion_formed": "O=CN1C=C[NH2+]C=C1", "atom": "N", "proton_affinity_kcal_per_mol": 206.4}

## O=CC1=NNCC1

{"ion_formed": "[OH+]=CC1=NNCC1", "atom": "O", "proton_affinity_kcal_per_mol": 211.8}
{"ion_formed": "O=CC1=N[NH2+]CC1", "atom": "N", "proton_affinity_kcal_per_mol": 203.8}
{"ion_formed": "O=CC1=[NH+]NCC1", "atom": "N", "proton_affinity_kcal_per_mol": 202.9}